Calculated positions (bohr), relaxed molecules. Atoms in no particular order

| atom | x (bohr) | y (bohr) | z (bohr) |
| --- | --- | --- | --- |
| H1 | 2.744 | -5.423 | -0.206 |
| S2 | 1.567 | -0.380 | -4.968 |
| O3 | -6.483 | 3.314 | -4.283 |
| H4 | 4.789 | -1.080 | -0.720 |
| H5 | 3.945 | 1.709 | 0.993 |
| C6 | -1.717 | 3.793 | -3.065 |
| H7 | -5.376 | 4.745 | 0.649 |
| O8 | 0.196 | 2.889 | -1.433 |
| S9 | -4.598 | 1.918 | -2.754 |
| H10 | -0.328 | -4.432 | -1.105 |
| C11 | 3.865 | -2.686 | 4.395 |
| C12 | 3.229 | 0.067 | -0.030 |
| P13 | 1.283 | -1.771 | 2.270 |
| H14 | -2.161 | 5.716 | -2.490 |
| H15 | 5.439 | -3.538 | 3.371 |
| H16 | 3.150 | -4.047 | 5.767 |
| H17 | -3.567 | 2.027 | 1.631 |
| H18 | 0.092 | -6.138 | 1.730 |
| H19 | 4.539 | -1.039 | 5.428 |
| C20 | 1.637 | 0.927 | -2.186 |
| C21 | -5.145 | 2.706 | 0.498 |
| C22 | 0.936 | -4.722 | 0.493 |
| H23 | -1.160 | 3.691 | -5.041 |
| H24 | -6.878 | 1.753 | 1.052 |

Bonds of each atom but hydrogen, with their lengths:
S2: C20 3.075
O3: S9 2.800
C6: O8 2.672, S9 3.451, H14 2.056, H23 2.056
O8: C6 2.672, C20 2.548
S9: O3 2.800, C6 3.451, C21 3.391
C11: P13 3.467, H15 2.062, H16 2.061, H19 2.058
C12: H4 2.056, H5 2.063, P13 3.529, C20 2.815
P13: C11 3.467, C12 3.529, C22 3.462
C20: S2 3.075, O8 2.548, C12 2.815
C21: H7 2.058, S9 3.391, H17 2.058, H24 2.054
C22: H1 2.061, H10 2.058, P13 3.462, H18 2.061

Double bonds: S2=C20, O3=S9

SMILES: CP(C)CC(=S)OC[S@@](C)=O

Atoms in the order of the SMILES: C22, P13, C11, C12, C20, S2, O8, C6, S9, C21, O3


| atom | x (bohr) | y (bohr) | z (bohr) |
| --- | --- | --- | --- |
| H1 | -2.730 | 2.036 | -5.067 |
| C2 | 0.800 | -0.547 | 2.537 |
| S3 | -0.665 | 4.664 | -2.159 |
| C4 | -1.362 | 1.667 | -3.580 |
| H5 | 2.813 | -3.313 | 4.392 |
| H6 | 0.361 | 0.878 | -4.385 |
| H7 | -2.160 | 0.414 | -2.162 |
| H8 | 3.042 | 2.574 | -0.623 |
| H9 | -1.519 | 2.566 | 3.085 |
| C10 | 1.464 | -2.903 | 2.901 |
| C11 | 1.447 | 3.493 | 0.299 |
| C12 | 0.109 | 1.792 | 2.114 |
| H13 | 2.104 | 5.206 | 1.234 |
| H14 | -1.592 | -4.366 | -0.945 |
| O15 | -3.000 | 5.507 | -0.859 |
| Si16 | 0.097 | -5.490 | 0.963 |
| H17 | -1.339 | -7.255 | 2.572 |
| H18 | 2.126 | -6.921 | -0.311 |

Bonds of each atom but hydrogen, with their lengths:
C2: C10 2.475, C12 2.475
S3: C4 3.389, C11 3.446, O15 2.802
C4: H1 2.054, S3 3.389, H6 2.059, H7 2.054
C10: C2 2.475, H5 2.052, Si16 3.510
C11: S3 3.446, H8 2.059, C12 2.825, H13 2.059
C12: C2 2.475, H9 2.048, C11 2.825
O15: S3 2.802
Si16: C10 3.510, H14 2.785, H17 2.787, H18 2.791

Double bonds: C2=C10, C2=C12, S3=O15

SMILES: C[S@@](=O)CC=C=C[SiH3]

Atoms in the order of the SMILES: C4, S3, O15, C11, C12, C2, C10, Si16